# Isomers, computed (isolated molecules, 298.15 K)

## C11H22O2Si (±0.03 eV)

{"isomer": "C[Si](C)(C)[C@@H](O)CC(=O)CC1CCC1", "delta_h_relative_to_the_lowest_isomer_listed_ev": 1.423}
{"isomer": "CC(C)(C)/C=C/C(=O)OC[Si](C)(C)C", "delta_h_relative_to_the_lowest_isomer_listed_ev": 0.595}
{"isomer": "CC(=O)O[C@@H](C[Si](C)(C)C)C1CCC1", "delta_h_relative_to_the_lowest_isomer_listed_ev": 0.702}
{"isomer": "C[Si](C)(C)CC(=O)C[C@@H](O)C1CCC1", "delta_h_relative_to_the_lowest_isomer_listed_ev": 1.017}
{"isomer": "C=C[C@@H](OC(=O)CC(C)C)[Si](C)(C)C", "delta_h_relative_to_the_lowest_isomer_listed_ev": 0.689}
{"isomer": "CC(C)(C)/C(O)=C/C(=O)C[Si](C)(C)C", "delta_h_relative_to_the_lowest_isomer_listed_ev": 0.000}
{"isomer": "CC(C)(C)CC(=O)C(=O)C[Si](C)(C)C", "delta_h_relative_to_the_lowest_isomer_listed_ev": 0.275}
{"isomer": "C=C(CO[C@@H]1CCCOC1)[Si](C)(C)C", "delta_h_relative_to_the_lowest_isomer_listed_ev": 1.780}

## C3H7BN2O3 (±0.008 eV)

{"isomer": "N[C@@H]1NC(=O)[C@H]1B(O)O", "delta_h_relative_to_the_lowest_isomer_listed_ev": 0.000}
{"isomer": "N[C@@H]1NC(=O)[C@@H]1B(O)O", "delta_h_relative_to_the_lowest_isomer_listed_ev": 0.024}

## C12H14O (±0.01 eV)

{"isomer": "O=CC/C=C/CCc1ccccc1", "delta_h_relative_to_the_lowest_isomer_listed_ev": 0.021}
{"isomer": "O=CC/C=C\\CCc1ccccc1", "delta_h_relative_to_the_lowest_isomer_listed_ev": 0.000}

## C11H15F3N4 (±0.03 eV)

{"isomer": "C[C@@H](n1ccc(/N=C/[C@H]2CCNC2)n1)C(F)(F)F", "delta_h_relative_to_the_lowest_isomer_listed_ev": 0.264}
{"isomer": "Cn1ccc(/N=C/[C@@H]2CC[C@@H](C(F)(F)F)NC2)n1", "delta_h_relative_to_the_lowest_isomer_listed_ev": 0.000}